Geometry and vibrations of C=CO[C@@H](/C=C/Cc1ccccc1)[S@](C)=O, C13H16O2S, computed (gas phase, Å, at the energy minimum):

Vibrational wavenumbers, cm⁻¹: 18, 40, 50, 69, 80, 89, 135, 148, 196, 214, 228, 236, 259, 286, 293, 333, 351, 412, 426, 470, 495, 528, 580, 596, 627, 686, 709, 711, 741, 754, 812, 849, 856, 869, 917, 944, 957, 963, 979, 986, 995, 999, 1016, 1020, 1036, 1051, 1099, 1110, 1115, 1137, 1172, 1207, 1210, 1212, 1229, 1252, 1283, 1304, 1324, 1328, 1342, 1357, 1371, 1386, 1443, 1458, 1472, 1479, 1487, 1536, 1632, 1653, 1680, 1710, 3023, 3040, 3048, 3062, 3149, 3156, 3159, 3161, 3163, 3172, 3181, 3182, 3193, 3204, 3217, 3277
Zero-point energy: 684.2 kJ/mol
Entropy at 298.15 K (vibrations below 60 cm^-1 counted as 60): 545.5 J/(mol K)
Rotational constants (GHz): 0.896, 0.245, 0.205

32
C13H16O2S
C 1.003 -0.595 -1.360
O -0.126 1.288 2.333
H 1.445 -0.577 0.807
H 0.667 1.710 0.139
C -0.532 -1.184 0.519
H 2.521 2.625 -4.355
C -1.846 -3.375 2.266
C 1.870 3.478 -2.493
H 1.161 4.017 -0.541
H -2.767 -3.859 2.555
H 2.038 0.307 -3.673
C -0.736 -4.054 1.985
C 1.312 0.844 -1.725
C 1.841 1.122 -2.988
H -2.979 1.809 1.801
C 1.350 3.209 -1.234
C 1.069 1.899 -0.849
H -2.133 0.936 0.496
S -1.289 0.426 2.656
H -0.027 -1.551 2.576
H 0.174 -0.953 -1.976
C 0.667 -0.797 0.082
H 1.871 -1.208 -1.618
H -1.340 -1.388 -0.176
H 2.085 4.496 -2.788
C -2.580 0.849 1.484
C -0.878 -1.246 1.961
O -2.019 -2.023 2.245
H -0.765 -5.129 2.062
H -3.355 0.085 1.512
C 2.115 2.427 -3.373
H 0.184 -3.587 1.671